Tautomeric equilibria (computed, isolated molecules, 298.15 K, ±1.2 to 4 kJ/mol)

tautomer A	tautomer B	ΔH (A to B) (kJ/mol)	ΔG (A to B) (kJ/mol)	B at equilibrium (%)
OC(=NC1CCC2OCCCCC2NO1)c1ncsn1	O=C(NC1CCC2OCCCCC2NO1)c1ncsn1	-76	-77	>99
CC(O)=CC#CCC(C)C	CC(=O)CC#CCC(C)C	-12	-14	>99
C=C(O)CC#CCC(C)C	CC(=O)CC#CCC(C)C	-48	-51	>99
[O-][N+](O)=CCCCCCO	O=[N+]([O-])CCCCCCO	-44	-49	>99
OC(O)=CCS	O=C(O)CCS	-99	-99	>99
C=C(O)CC(=O)OCC(F)(F)F	CC(=O)CC(=O)OCC(F)(F)F	-42	-46	>99
CC(O)=CC(=O)OCC(F)(F)F	CC(=O)CC(=O)OCC(F)(F)F	13	8	4
C=C(O)C=C(O)OCC(F)(F)F	CC(=O)CC(=O)OCC(F)(F)F	-123	-127	>99
C=CC(OC(O)=CBr)c1ccc(F)cc1	C=CC(OC(=O)CBr)c1ccc(F)cc1	-98	-98	>99
CSc1cccc(C(O)=NCC(C)C)c1	CSc1cccc(C(=O)NCC(C)C)c1	-56	-55	>99
CS(=O)(=O)c1cccc(C(O)=NCCO)c1	CS(=O)(=O)c1cccc(C(=O)NCCO)c1	-45	-48	>99
COC(O)=CN=CCCO	COC(=O)CN=CCCO	-84	-83	>99
C#CCC1C(=O)N=C(O)C1Cl	C#CCC1C(=O)NC(=O)C1Cl	-66	-66	>99
C#CCC1=C(O)N=C(O)C1Cl	C#CCC1C(=O)NC(=O)C1Cl	-134	-132	>99
C#CCc1c(O)[nH]c(O)c1Cl	C#CCC1C(=O)NC(=O)C1Cl	-133	-130	>99
C#CCC1C(O)=NC(O)=C1Cl	C#CCC1C(=O)NC(=O)C1Cl	-133	-132	>99
O=[N+]([O-])CN=C(O)c1cccc(Cl)c1	O=C(NC[N+](=O)[O-])c1cccc(Cl)c1	-52	-54	>99
[O-][N+](O)=CN=C(O)c1cccc(Cl)c1	O=C(NC[N+](=O)[O-])c1cccc(Cl)c1	-65	-68	>99
O=C(NC=[N+]([O-])O)c1cccc(Cl)c1	O=C(NC[N+](=O)[O-])c1cccc(Cl)c1	-41	-39	>99